**Calculated bonds broken and formed (isolated molecules, 298.15 K, bond dissociation enthalpies in kJ/mol, ±2 kJ/mol)**

COC(=O)C1CC(C(N)=O)OC1=O + ammonia, N -> urea, NC(N)=O + COC(=O)C1CCOC1=O: ΔH -2.5 kJ/mol
  broken: C-C in COC(=O)C1CC(C(N)=O)OC1=O 362.5, N-H in ammonia, N 448.6
  formed: C-N in urea, NC(N)=O 405.5, C-H in COC(=O)C1CCOC1=O 408.1